# Conformers of CC#C[C@@H]1CC[C@H]([S@](C)=O)C1=O, computed (isolated molecules, atoms numbered as in the SMILES, hydrogens last, ±0.4 kJ/mol)

conformer  shape             energy above the lowest (kJ/mol)
1          C6-C7-S8-C9 167°  0.00
2          C6-C7-S8-C9 166°  0.00
3          C6-C7-S8-C9 168°  2.35
4          C6-C7-S8-C9 72°   6.51
5          C6-C7-S8-C9 78°   7.94